Geometry, computed (gas phase, Å, at the energy minimum)

CC(=O)CCOC(=O)OCBr, C6H9BrO4:

Rotational constants (GHz): 1.674, 0.280, 0.251

20
CC(=O)CCOC(=O)OCBr
H -4.78 1.25 0.41
Br -3.18 2.30 1.99
H 0.05 -0.50 -1.79
H 3.42 0.76 0.72
O 2.64 -1.33 -1.41
H -3.47 2.13 -0.47
C -3.72 1.44 0.33
H 0.85 0.48 0.36
O -1.32 1.27 -0.75
H 3.44 -0.79 1.53
C 3.52 -0.31 0.56
C 2.41 -0.80 -0.35
O -3.09 0.20 0.17
H 4.48 -0.53 0.11
H 0.11 -2.12 -1.08
C 1.00 -0.58 0.14
C -0.01 -1.06 -0.87
O -1.35 -0.96 -0.34
H 0.87 -1.11 1.09
C -1.85 0.27 -0.35

CC(=O)CCOC(=O)OCC(C)(C)C, C10H18O4:

Rotational constants (GHz): 2.005, 0.220, 0.216

32
CC(=O)CCOC(=O)OCC(C)(C)C
H -1.22 -0.88 -5.40
O 0.42 0.28 0.86
O 1.40 0.24 -1.06
C 0.81 0.74 3.67
O 1.45 0.60 -5.19
C -0.46 0.12 3.09
H -0.00 -2.14 -5.36
C 0.31 0.64 -0.41
H 0.84 -1.45 -3.00
C 0.69 -0.22 -4.73
H 2.47 0.46 -2.75
H -2.59 0.10 3.53
C 1.43 0.55 -2.46
H -1.55 0.17 4.95
H 0.73 1.83 3.70
H 1.68 0.48 3.08
C 0.56 -0.42 -3.24
H 0.52 -1.71 2.46
H -0.48 -0.30 -2.96
H -1.78 1.61 3.96
H -1.61 0.22 1.25
O -0.62 1.23 -0.90
C -0.34 -1.40 3.06
H -0.21 -1.78 4.07
H 1.11 1.58 -2.61
C -0.17 -1.09 -5.60
H -0.80 1.73 1.68
C -1.67 0.53 3.93
H 0.96 0.39 4.69
C -0.70 0.65 1.68
H 0.06 -0.91 -6.65
H -1.23 -1.86 2.64

CC(=O)CCOC(=O)OCC(C)C, C9H16O4:

Rotational constants (GHz): 2.357, 0.264, 0.256

29
CC(=O)CCOC(=O)OCC(C)C
H -0.03 2.61 0.63
H 0.10 4.92 1.81
C -1.90 -3.89 0.58
H 1.60 5.85 1.63
H -2.23 -2.01 -1.41
H -2.08 -1.23 0.18
H 1.99 1.15 0.64
H -1.44 -4.79 0.99
O 0.90 0.68 -1.06
C 0.92 5.17 1.14
O -0.61 -0.84 -1.21
C 1.65 3.91 0.74
H -2.41 -3.37 1.40
C 0.02 -0.04 -0.36
H 0.46 3.29 -0.91
C 1.66 1.62 -0.28
H -0.83 -4.08 -1.94
C -0.86 -3.00 -0.07
O 2.83 3.74 0.99
H 0.61 -3.09 -1.67
H -0.14 -2.68 0.69
O -0.17 0.03 0.83
C 0.84 2.86 0.02
C -1.54 -1.75 -0.61
H -2.65 -4.21 -0.14
C -0.12 -3.74 -1.18
H 2.52 1.86 -0.89
H 0.40 -4.61 -0.79
H 0.48 5.64 0.26